## Enthalpies of isomers (calculated, gas phase, 298.15 K, ±0.3 kcal/mol)

### C12H22N2O3

isomer: relative enthalpy (kcal/mol)
O[C@H](C1OCCCO1)[C@]12NCCC[C@H]1CCN2: 0.0
O[C@H](C1OCCCO1)[C@@]12NCCC[C@@H]1CCN2: 3.0
O[C@H](C1OCCCO1)[C@@]12NCCC[C@H]1CCN2: 8.4
O[C@H](C1OCCCO1)[C@]12NCCC[C@@H]1CCN2: 9.4

### C11H11ClO2S

CSCOC(=O)/C=C/c1ccc(Cl)cc1: 0.0
CSCOC(=O)/C=C\c1ccc(Cl)cc1: 3.5